A relaxed molecule, calculated positions (pm). Atoms in the order of the SMILES, hydrogens last

## C=C[C@H]1C=CCC1

atom  x (pm)  y (pm)  z (pm)
C1    -132.5  -36.3   -249.3
C2    -79.8   -70.5   -131.8
C3    -24.9   26.0    -31.6
C4    -91.1   17.9    104.2
C5    -2.4    23.9    203.6
C6    138.4   37.0    151.9
C7    123.0   -0.8    3.6
H8    -138.8  67.3    -279.7
H9    -170.3  -110.7  -318.0
H10   -74.6   -175.4  -104.1
H11   -37.2   127.3   -71.4
H12   -198.5  12.8    116.1
H13   -27.3   24.3    308.7
H14   209.2   -27.3   204.1
H15   173.6   139.8   163.9
H16   142.1   -107.7  -8.1
H17   191.4   52.4    -62.3